A distorted molecule: computed positions (Å) and forces (eV/Å, ±0.009); atoms in the order of the SMILES, hydrogens last

## CC#C/C=N\C(=O)CC(F)(F)F

Energy above the relaxed shape: 4.028 eV

{"atoms": ["C", "C", "C", "C", "N", "C", "O", "C", "C", "F", "F", "F", "H", "H", "H", "H", "H", "H"],
 "positions": [[3.242, 0.432, 0.462], [2.236, -0.266, -0.154], [1.287, -0.46, -1.135], [-0.112, -1.265, -1.749], [-1.146, -0.612, -1.783], [-1.288, 0.503, -1.096], [-0.99, 1.656, -1.552], [-2.25, 0.321, 0.183], [-1.555, -0.106, 1.434], [-2.354, -0.083, 2.532], [-0.56, 0.867, 1.742], [-0.758, -1.15, 1.27], [4.13, -0.087, 0.131], [3.052, 1.632, 0.283], [3.126, 0.294, 1.535], [0.272, -2.067, -2.362], [-2.953, -0.494, -0.138], [-2.538, 1.414, 0.2]],
 "forces": [[0.863, 3.511, 1.524], [-9.137, -2.524, -8.102], [2.731, -1.096, 5.123], [6.831, 1.882, 0.671], [-1.545, -1.963, -1.346], [-0.819, 5.716, 0.728], [-0.968, -4.074, 1.846], [0.669, 0.726, -2.148], [2.794, 3.513, 0.926], [0.75, -1.219, -1.332], [-1.546, -0.418, -0.254], [-1.471, -1.315, 0.549], [0.987, 0.96, 0.09], [1.183, -2.99, 0.172], [0.305, 0.061, 0.203], [-0.998, -0.518, 0.09], [0.07, 1.305, 0.498], [-0.697, -1.557, 0.764]]}